**Vibrations, calculated (isolated molecules, harmonic)**

O=CC(=O)/C=C/[C@H](O)[C@H]1CO1, C7H8O4:

Frequencies (harmonic, cm-1): 28, 61, 92, 106, 139, 146, 236, 254, 273, 296, 417, 468, 518, 560, 602, 657, 688, 792, 866, 876, 911, 952, 996, 1009, 1017, 1037, 1106, 1164, 1167, 1179, 1209, 1252, 1277, 1314, 1330, 1364, 1374, 1413, 1453, 1530, 1688, 1736, 1772, 2975, 2978, 3130, 3145, 3160, 3225, 3230, 3776
Zero-point energy: 90.0 kcal/mol
Entropy at 298.15 K (vibrations below 60 cm^-1 counted as 60): 440.4 J/(mol K)
Rotational constants (GHz): 2.424, 0.488, 0.455

CN(C)/N=C/C=C/c1ccc(C#N)cc1, C12H13N3:

Frequencies (harmonic, cm-1): 21, 40, 52, 84, 135, 136, 184, 195, 219, 229, 250, 273, 325, 362, 400, 406, 433, 481, 494, 522, 552, 556, 625, 658, 733, 745, 829, 846, 848, 875, 877, 911, 972, 987, 995, 1036, 1063, 1075, 1118, 1130, 1162, 1190, 1197, 1224, 1241, 1276, 1298, 1314, 1320, 1331, 1349, 1395, 1439, 1445, 1463, 1493, 1495, 1514, 1522, 1545, 1600, 1614, 1654, 1675, 2277, 2978, 2994, 3089, 3102, 3119, 3143, 3146, 3162, 3182, 3184, 3198, 3209, 3212
Zero-point energy: 142.1 kcal/mol
Entropy at 298.15 K (vibrations below 60 cm^-1 counted as 60): 504.9 J/(mol K)
Rotational constants (GHz): 2.931, 0.165, 0.157

CN(C)/N=C\C=C/c1ccc(C#N)cc1, C12H13N3:

Frequencies (harmonic, cm-1): 30, 38, 63, 93, 109, 146, 158, 217, 235, 242, 251, 328, 369, 386, 410, 413, 428, 454, 539, 547, 582, 622, 655, 707, 724, 774, 802, 818, 835, 858, 873, 943, 982, 996, 1006, 1014, 1038, 1048, 1094, 1119, 1132, 1178, 1195, 1206, 1225, 1244, 1256, 1275, 1316, 1341, 1355, 1424, 1437, 1442, 1466, 1490, 1501, 1503, 1518, 1543, 1596, 1622, 1657, 1669, 2280, 2985, 2998, 3100, 3105, 3145, 3154, 3154, 3160, 3178, 3187, 3197, 3211, 3212
Zero-point energy: 142.4 kcal/mol
Entropy at 298.15 K (vibrations below 60 cm^-1 counted as 60): 499.9 J/(mol K)
Rotational constants (GHz): 1.817, 0.222, 0.208